Conformers (calculated, gas phase, atoms numbered as in the SMILES, hydrogens last, from a machine-learned potential, ±0.4 kJ/mol)

O=C1NC(=O)[C@@H](B(O)O)[C@H]1CF:

{"conformer": "1", "shape": "C4-C6-B7-O8 -22°; C6-B7-O8-H15 4°; C6-B7-O9-H16 177°; C6-C10-C11-F12 50°; hydrogen bond O8-H···O5 1.95 Å", "relative_energy_kj_per_mol": 0.0}
{"conformer": "2", "shape": "C4-C6-B7-O8 150°; C6-B7-O8-H15 177°; C6-B7-O9-H16 6°; C6-C10-C11-F12 -167°; hydrogen bond O9-H···O5 1.95 Å", "relative_energy_kj_per_mol": 21.4}

19
O=C1NC(=O)[C@@H](B(O)O)[C@H]1CF conformer 1, 0.0 kJ/mol
O -1.52 2.61 -0.95
C -1.20 1.60 -0.38
N -2.07 0.60 0.03
C -1.46 -0.46 0.65
O -2.02 -1.47 1.01
C 0.01 -0.13 0.82
B 0.94 -1.41 0.60
O 0.46 -2.66 0.73
O 2.27 -1.19 0.36
C 0.21 1.15 -0.01
C 0.99 0.95 -1.30
F 0.43 -0.12 -1.99
H -3.06 0.62 -0.17
H 0.12 0.11 1.88
H -0.49 -2.66 0.91
H 2.74 -2.02 0.29
H 0.69 1.95 0.55
H 0.90 1.84 -1.93
H 2.03 0.72 -1.10

19
O=C1NC(=O)[C@@H](B(O)O)[C@H]1CF conformer 2, 21.4 kJ/mol
O 1.92 1.66 -1.64
C 1.16 0.79 -1.32
N 1.39 -0.57 -1.52
C 0.47 -1.40 -0.94
O 0.51 -2.61 -0.95
C -0.56 -0.54 -0.25
B -0.67 -1.00 1.28
O -1.00 -0.10 2.24
O -0.50 -2.30 1.61
C -0.21 0.91 -0.66
C -0.24 1.98 0.42
F -0.19 3.22 -0.20
H 2.22 -0.92 -1.98
H -1.53 -0.83 -0.67
H -1.08 -0.53 3.10
H -0.23 -2.83 0.84
H -0.89 1.24 -1.44
H 0.61 1.90 1.09
H -1.16 1.93 0.99

CC(=O)N[C@H]1Cc2ccncc2[C@@H](/N=N/c2ccnnc2)C1:

{"conformer": "1", "shape": "C1-C2-N4-C5 178°; C2-N4-C5-C6 160°; C12-C13-N14-N15 -126°; N14-N15-C16-C17 -20°", "relative_energy_kj_per_mol": 0.0}
{"conformer": "2", "shape": "C1-C2-N4-C5 176°; C2-N4-C5-C6 161°; C12-C13-N14-N15 -124°; N14-N15-C16-C17 162°", "relative_energy_kj_per_mol": 0.5}
{"conformer": "3", "shape": "C1-C2-N4-C5 179°; C2-N4-C5-C6 160°; C12-C13-N14-N15 -123°; N14-N15-C16-C17 160°", "relative_energy_kj_per_mol": 0.5}
{"conformer": "4", "shape": "C1-C2-N4-C5 179°; C2-N4-C5-C6 75°; C12-C13-N14-N15 -122°; N14-N15-C16-C17 159°", "relative_energy_kj_per_mol": 1.2}
{"conformer": "5", "shape": "C1-C2-N4-C5 178°; C2-N4-C5-C6 -62°; C12-C13-N14-N15 -126°; N14-N15-C16-C17 -167°", "relative_energy_kj_per_mol": 6.6}

C#CC/N=C\CC=C:

{"conformer": "1", "shape": "C2-C3-N4-C5 -70°; N4-C5-C6-C7 113°; C5-C6-C7-C8 110°", "relative_energy_kj_per_mol": 0.0}
{"conformer": "2", "shape": "C2-C3-N4-C5 -83°; N4-C5-C6-C7 -92°; C5-C6-C7-C8 11°", "relative_energy_kj_per_mol": 0.3}

17
C#CC/N=C\CC=C conformer 1, 0.0 kJ/mol
C 0.90 1.82 1.95
C 0.05 1.95 1.10
C -0.98 2.08 0.08
N -1.84 0.90 -0.02
C -1.34 -0.18 -0.48
C 0.07 -0.46 -0.95
C 0.73 -1.43 -0.02
C 1.02 -2.69 -0.34
H 1.64 1.71 2.70
H -1.62 2.93 0.32
H -0.51 2.30 -0.89
H -2.01 -1.03 -0.52
H 0.01 -0.89 -1.95
H 0.65 0.46 -1.01
H 0.95 -1.06 0.98
H 0.81 -3.08 -1.33
H 1.49 -3.36 0.37

17
C#CC/N=C\CC=C conformer 2, 0.3 kJ/mol
C -2.59 -1.49 -1.64
C -2.17 -0.65 -0.89
C -1.64 0.37 0.01
N -0.72 1.29 -0.70
C 0.48 0.91 -0.85
C 1.11 -0.38 -0.40
C 1.74 -0.29 0.97
C 1.58 0.72 1.82
H -2.97 -2.23 -2.30
H -1.15 -0.11 0.86
H -2.46 0.97 0.39
H 1.14 1.61 -1.35
H 1.88 -0.66 -1.12
H 0.38 -1.19 -0.41
H 2.35 -1.14 1.25
H 2.07 0.70 2.79
H 0.98 1.58 1.58

CS(=O)(=O)COCO:

{"conformer": "1", "shape": "C1-S2-C5-O6 -50°; S2-C5-O6-C7 -77°; C5-O6-C7-O8 93°; O6-C7-O8-H16 -75°; hydrogen bond O8-H···O3 1.92 Å", "relative_energy_kj_per_mol": 0.0}
{"conformer": "2", "shape": "C1-S2-C5-O6 64°; S2-C5-O6-C7 104°; C5-O6-C7-O8 -42°; O6-C7-O8-H16 -49°; hydrogen bond O8-H···O4 2.02 Å", "relative_energy_kj_per_mol": 6.6}
{"conformer": "3", "shape": "C1-S2-C5-O6 55°; S2-C5-O6-C7 67°; C5-O6-C7-O8 32°; O6-C7-O8-H16 -87°; hydrogen bond O8-H···O4 2.07 Å", "relative_energy_kj_per_mol": 7.0}
{"conformer": "4", "shape": "C1-S2-C5-O6 -59°; S2-C5-O6-C7 -91°; C5-O6-C7-O8 -68°; O6-C7-O8-H16 -67°", "relative_energy_kj_per_mol": 8.6}
{"conformer": "5", "shape": "C1-S2-C5-O6 -111°; S2-C5-O6-C7 87°; C5-O6-C7-O8 -58°; O6-C7-O8-H16 -50°; hydrogen bond O8-H···O4 2.20 Å", "relative_energy_kj_per_mol": 14.6}

16
CS(=O)(=O)COCO conformer 1, 0.0 kJ/mol
C 0.43 1.45 1.33
S 0.00 -0.26 1.34
O -1.41 -0.36 1.08
O 0.55 -0.90 2.50
C 0.88 -0.92 -0.09
O 0.69 -0.20 -1.26
C -0.55 -0.40 -1.93
O -1.52 0.52 -1.56
H 1.50 1.55 1.47
H -0.11 1.89 2.16
H 0.11 1.88 0.38
H 0.54 -1.96 -0.15
H 1.94 -0.90 0.16
H -0.88 -1.43 -1.75
H -0.34 -0.24 -2.98
H -1.84 0.27 -0.69

16
CS(=O)(=O)COCO conformer 2, 6.6 kJ/mol
C -0.40 1.45 1.69
S -0.19 1.35 -0.05
O 0.43 2.54 -0.53
O -1.45 0.92 -0.61
C 1.00 0.01 -0.23
O 0.44 -1.18 0.23
C 0.03 -2.09 -0.79
O -0.61 -1.47 -1.85
H 0.53 1.79 2.14
H -0.70 0.48 2.06
H -1.19 2.18 1.86
H 1.86 0.28 0.36
H 1.25 0.00 -1.29
H -0.59 -2.81 -0.27
H 0.90 -2.58 -1.22
H -1.30 -0.89 -1.50

16
CS(=O)(=O)COCO conformer 3, 7.0 kJ/mol
C 1.62 0.25 -1.31
S 0.75 -0.98 -0.40
O 1.63 -2.07 -0.11
O -0.50 -1.23 -1.08
C 0.35 -0.17 1.16
O -0.34 1.03 1.00
C -1.68 0.93 0.48
O -2.34 -0.23 0.84
H 1.00 1.14 -1.38
H 1.81 -0.17 -2.29
H 2.56 0.47 -0.80
H -0.20 -0.93 1.72
H 1.29 0.05 1.65
H -1.63 1.04 -0.60
H -2.20 1.78 0.93
H -2.10 -0.89 0.18

16
CS(=O)(=O)COCO conformer 4, 8.6 kJ/mol
C 1.60 1.08 1.29
S 0.71 -0.44 1.26
O -0.56 -0.21 1.90
O 1.57 -1.50 1.69
C 0.40 -0.69 -0.49
O -0.32 0.36 -1.05
C -1.73 0.16 -1.02
O -2.12 -0.87 -1.87
H 1.76 1.31 2.34
H 1.01 1.85 0.81
H 2.56 0.94 0.79
H -0.11 -1.65 -0.56
H 1.37 -0.76 -0.98
H -2.06 -0.11 -0.02
H -2.14 1.12 -1.32
H -1.94 -0.60 -2.77

C=CCO[C@H](c1cccc(C)c1Br)[C@H]1C[C@@]2(NO)CCC[C@H]2[C@H]1Br:

{"conformer": "1", "shape": "C1-C2-C3-O4 123°; C2-C3-O4-C5 176°; C3-O4-C5-C6 -76°; O4-C5-C6-C7 -42°; O4-C5-C14-C15 -177°", "relative_energy_kj_per_mol": 0.0}
{"conformer": "2", "shape": "C1-C2-C3-O4 -124°; C2-C3-O4-C5 -174°; C3-O4-C5-C6 -73°; O4-C5-C6-C7 -41°; O4-C5-C14-C15 -178°", "relative_energy_kj_per_mol": 6.6}
{"conformer": "3", "shape": "C1-C2-C3-O4 -123°; C2-C3-O4-C5 64°; C3-O4-C5-C6 -88°; O4-C5-C6-C7 -43°; O4-C5-C14-C15 163°", "relative_energy_kj_per_mol": 14.0}
{"conformer": "4", "shape": "C1-C2-C3-O4 -126°; C2-C3-O4-C5 177°; C3-O4-C5-C6 -76°; O4-C5-C6-C7 -26°; O4-C5-C14-C15 -52°", "relative_energy_kj_per_mol": 14.3}

C=CCO[C@H](c1cccc(C)c1Br)[C@@H]1C[C@@]2(NO)CCC[C@H]2[C@H]1Br:

{"conformer": "1", "shape": "C1-C2-C3-O4 -7°; C2-C3-O4-C5 -86°; C3-O4-C5-C6 -71°; O4-C5-C6-C7 -25°; O4-C5-C14-C15 55°", "relative_energy_kj_per_mol": 0.0}
{"conformer": "2", "shape": "C1-C2-C3-O4 -2°; C2-C3-O4-C5 176°; C3-O4-C5-C6 -71°; O4-C5-C6-C7 -39°; O4-C5-C14-C15 -171°", "relative_energy_kj_per_mol": 5.3}
{"conformer": "3", "shape": "C1-C2-C3-O4 -2°; C2-C3-O4-C5 176°; C3-O4-C5-C6 -71°; O4-C5-C6-C7 -39°; O4-C5-C14-C15 -170°", "relative_energy_kj_per_mol": 9.2}
{"conformer": "4", "shape": "C1-C2-C3-O4 124°; C2-C3-O4-C5 -65°; C3-O4-C5-C6 -64°; O4-C5-C6-C7 146°; O4-C5-C14-C15 56°", "relative_energy_kj_per_mol": 11.4}
{"conformer": "5", "shape": "C1-C2-C3-O4 -125°; C2-C3-O4-C5 -175°; C3-O4-C5-C6 -69°; O4-C5-C6-C7 -44°; O4-C5-C14-C15 -63°", "relative_energy_kj_per_mol": 12.7}